Conformers of CC(=O)Nc1ncc(F)cc1C(N)=O, computed (gas phase, atoms numbered as in the SMILES, hydrogens last, ±0.004 eV):

{"conformer": "1", "shape": "C1-C2-N4-C5 6°; C2-N4-C5-N6 11°; C10-C11-C12-N13 -23°; C11-C12-N13-H21 -174°; hydrogen bond N4-H···O14 1.89 Å", "delta_e_ev": 0.000}
{"conformer": "2", "shape": "C1-C2-N4-C5 -172°; C2-N4-C5-N6 136°; C10-C11-C12-N13 -50°; C11-C12-N13-H21 -172°", "delta_e_ev": 0.009}
{"conformer": "3", "shape": "C1-C2-N4-C5 -160°; C2-N4-C5-N6 122°; C10-C11-C12-N13 144°; C11-C12-N13-H21 173°", "delta_e_ev": 0.050}
{"conformer": "4", "shape": "C1-C2-N4-C5 -177°; C2-N4-C5-N6 -35°; C10-C11-C12-N13 25°; C11-C12-N13-H21 175°; hydrogen bond N4-H···O14 1.90 Å", "delta_e_ev": 0.083}
{"conformer": "5", "shape": "C1-C2-N4-C5 -11°; C2-N4-C5-N6 -21°; C10-C11-C12-N13 156°; C11-C12-N13-H21 -19°", "delta_e_ev": 0.100}